# Acidities of CC(=O)NCC=CCN(C)C (calculated, gas phase, 298.15 K, machine-learned potential, ±0.5 kcal/mol)

{"ion_formed": "CC(=O)[N-]CC=CCN(C)C", "atom": "N", "deprotonation_enthalpy_kcal_per_mol": 358.0}
{"ion_formed": "[CH2-]C(=O)NCC=CCN(C)C", "atom": "C", "deprotonation_enthalpy_kcal_per_mol": 375.5}